Reaction enthalpies from bond strengths (computed, isolated molecules, 298.15 K, bond dissociation enthalpies in kJ/mol, from a machine-learned potential, ±2 kJ/mol):

CN(CS)C(=O)CS + CCl (chloromethane) → CSCN(C)C(=O)CS + Cl (hydrogen chloride); broken S-H in CN(CS)C(=O)CS 370.3, C-Cl in CCl (chloromethane) 349.7; formed S-C in CSCN(C)C(=O)CS 313.2, H-Cl in Cl (hydrogen chloride) 431.1; ΔH 720.0 - 744.3 = -24.3 kJ/mol